## Computed conformers of N#C[C@H]1CCC[C@H]1c1ccccc1 (isolated molecules, atoms numbered as in the SMILES, hydrogens last, ±0.4 kJ/mol)

conformer,shape,energy above the lowest (kJ/mol)
1,C6-C7-C8-C9 -134°,0.00
2,C6-C7-C8-C9 -158°,2.11